**Calculated reaction thermochemistry (isolated molecules, 298.15 K, ±0.02 to 0.05 eV)**

reaction	type	ΔH (eV)	ΔG (eV)
CC=CC1CC(CN)C1 + bromine, BrBr → CC(Br)C(Br)C1CC(CN)C1	addition of bromine to the C=C bond	-1.305	-0.768
CC=CC1CC(CN)C1 + hydrogen bromide, Br → CCC(Br)C1CC(CN)C1	addition of hydrogen bromide to the C=C bond	-0.796	-0.313
CC=CC1CC(CN)C1 + chlorine, ClCl → CC=CC1CC(C(N)Cl)C1 + hydrogen chloride, Cl	chlorination of a saturated carbon	-1.558	-1.524
CC=CC1CC(CN)C1 + water, O → CCC(O)C1CC(CN)C1	addition of water to the C=C bond	-0.416	0.087
C#CC(Cc1cccc2c1CCCC2)C(C#N)C1(N)CCCC1 + hydrogen, [H][H] → C=CC(Cc1cccc2c1CCCC2)C(C#N)C1(N)CCCC1	hydrogenation of the C#C bond to C=C	-1.654	-1.285
C#CC(Cc1cccc2c1CCCC2)C(C#N)C1(N)CCCC1 + chlorine, ClCl → C#CC(Cc1cccc2c1CCCC2Cl)C(C#N)C1(N)CCCC1 + hydrogen chloride, Cl	chlorination of a saturated carbon	-1.464	-1.433
C#CC(Cc1cccc2c1CCCC2)C(C#N)C1(N)CCCC1 + methane, C → C#CC(Cc1cccc2c1CCCC2)C(C)C1(N)CCCC1 + hydrogen cyanide, C#N	exchange of groups with methane	0.387	0.366
C#CC(Cc1cccc2c1CCCC2)C(C#N)C1(N)CCCC1 + methane, C → C#CCCc1cccc2c1CCCC2 + CC(C#N)C1(N)CCCC1	exchange of groups with methane	0.057	-0.116
CCc1ncc(Br)cn1 + chlorine, ClCl → CCc1ncc(Br)c(Cl)n1 + hydrogen chloride, Cl	chlorination of the aromatic ring	-1.272	-1.244
CCc1ncc(Br)cn1 + nitric acid, O[N+](=O)[O-] → CCc1ncc(Br)c([N+](=O)[O-])n1 + water, O	nitration of the aromatic ring with nitric acid	-0.985	-0.935
CCc1ncc(Br)cn1 + chlorine, ClCl → ClCCc1ncc(Br)cn1 + hydrogen chloride, Cl	chlorination of a saturated carbon	-1.232	-1.191
CCc1ncc(Br)cn1 + methane, C → ethane, CC + Cc1ncc(Br)cn1	exchange of groups with methane	0.112	0.057
CCCC(=O)C=CO + hydrogen cyanide, C#N → CCCC(O)(C#N)C=CO	addition of hydrogen cyanide to the carbonyl group	0.004	0.474
CCCC(=O)C=CO + hydrogen, [H][H] → CCCC(O)C=CO	hydrogenation of the C=O bond	-0.105	0.225
CCCC(=O)C=CO + hydrogen, [H][H] → CCCC(=O)CCO	hydrogenation of the C=C bond	-0.703	-0.370
CCCC(=O)C=CO + water, O → CCCC(O)(O)C=CO	hydration of the carbonyl group	0.241	0.744
O=C(OB(O)C1CCCN1)Oc1cccc2c1CCCCN2 + chlorine, ClCl → O=C(OB(O)C1CCC(Cl)N1)Oc1cccc2c1CCCCN2 + hydrogen chloride, Cl	chlorination of a saturated carbon	-1.342	-1.314
O=C(OB(O)C1CCCN1)Oc1cccc2c1CCCCN2 + chlorine, ClCl → O=C(OB(O)C1CCCN1)Oc1ccc(Cl)c2c1CCCCN2 + hydrogen chloride, Cl	chlorination of the aromatic ring	-1.273	-1.270
O=C(OB(O)C1CCCN1)Oc1cccc2c1CCCCN2 + nitric acid, O[N+](=O)[O-] → O=C(OB(O)C1CCCN1)Oc1cc([N+](=O)[O-])cc2c1CCCCN2 + water, O	nitration of the aromatic ring with nitric acid	-1.200	-1.148
C=C(C)S(C)=O + 1,3-butadiene, C=CC=C → CS(=O)C1(C)CC=CCC1	Diels-Alder reaction with 1,3-butadiene	-1.734	-1.074
C=C(C)S(C)=O + hydrogen chloride, Cl → CC(CCl)S(C)=O	addition of hydrogen chloride to the C=C bond	-0.562	-0.106
C=C(C)S(C)=O + hydrogen chloride, Cl → CS(=O)C(C)(C)Cl	addition of hydrogen chloride to the C=C bond	-0.735	-0.247
C=C(C)S(C)=O + chlorine, ClCl → C=C(CCl)S(C)=O + hydrogen chloride, Cl	chlorination of a saturated carbon	-1.094	-1.069
C=Cc1cccc(CCC(F)(F)F)c1 + methane, C → ethylene, C=C + Cc1cccc(CCC(F)(F)F)c1	exchange of groups with methane	0.295	0.230
C=Cc1cccc(CCC(F)(F)F)c1 + chlorine, ClCl → C=Cc1cccc(C(Cl)CC(F)(F)F)c1 + hydrogen chloride, Cl	chlorination of a saturated carbon	-1.170	-1.125
C=Cc1cccc(CCC(F)(F)F)c1 + hydrogen bromide, Br → CC(Br)c1cccc(CCC(F)(F)F)c1	addition of hydrogen bromide to the C=C bond	-0.714	-0.226
C=Cc1cccc(CCC(F)(F)F)c1 + nitric acid, O[N+](=O)[O-] → C=Cc1cccc(CCC(F)(F)F)c1[N+](=O)[O-] + water, O	nitration of the aromatic ring with nitric acid	-1.125	-1.037
COC(CC#N)=NC[N+](=O)[O-] + water, O → COC(CC(N)=O)=NC[N+](=O)[O-]	addition of water to the C≡N bond	-0.904	-0.418
COC(CC#N)=NC[N+](=O)[O-] + 3 hydrogen, [H][H] → COC(CC#N)=NCN + 2 water, O	reduction of the nitro group with hydrogen	-4.600	-4.482
COC(CC#N)=NC[N+](=O)[O-] + methane, C → CCC#N + COC=NC[N+](=O)[O-]	exchange of groups with methane	0.141	0.021
COC(CC#N)=NC[N+](=O)[O-] + methane, C → acetonitrile, CC#N + COC(C)=NC[N+](=O)[O-]	exchange of groups with methane	-0.137	-0.214